Bond dissociation enthalpies (computed, isolated molecules, 298.15 K, some bonds left out, ±2 kJ/mol)

CSCSSCCc1ccccc1

bond: radicals formed | bond dissociation enthalpy (kJ/mol)
C-S: [CH3] (methyl radical) + [S]CSSCCc1ccccc1 | 312.5
C-S: C[S] + [CH2]SSCCc1ccccc1 | 287.9
C-S: [CH2]SC + [S]SCCc1ccccc1 | 220.8
S-S: CSC[S] + [S]CCc1ccccc1 | 280.7
C-S: CSCS[S] + [CH2]Cc1ccccc1 | 258.7
C-C: [CH2]SSCSC + [CH2]c1ccccc1 (benzyl radical) | 309.5
C-C: [CH2]CSSCSC + [c]1ccccc1 (phenyl radical) | 430.2
C-H: [CH2]SCSSCCc1ccccc1 + [H] (hydrogen atom) | 394.8
C-H: CS[CH]SSCCc1ccccc1 + [H] (hydrogen atom) | 372.1
C-H: CSCSS[CH]Cc1ccccc1 + [H] (hydrogen atom) | 393.3
C-H: CSCSSC[CH]c1ccccc1 + [H] (hydrogen atom) | 369.1
C-H: CSCSSCCc1[c]cccc1 + [H] (hydrogen atom) | 471.6
C-H: CSCSSCCc1c[c]ccc1 + [H] (hydrogen atom) | 472.0
C-H: CSCSSCCc1cc[c]cc1 + [H] (hydrogen atom) | 472.8

CC(C)C1CCNC1Br

C-C: [CH3] (methyl radical) + C[CH]C1CCNC1Br | 370.9
C-Br: CC(C)C1[CH]NCC1 + [Br] (bromine atom) | 293.8
C-H: [CH2]C(C)C1CCNC1Br + [H] (hydrogen atom) | 426.4
C-H: C[C](C)C1CCNC1Br + [H] (hydrogen atom) | 407.0
C-H: CC(C)C1[CH]CNC1Br + [H] (hydrogen atom) | 412.4
C-H: CC(C)C1C[CH]NC1Br + [H] (hydrogen atom) | 386.3
N-H: CC(C)C1CC[N]C1Br + [H] (hydrogen atom) | 406.1
C-H: CC(C)C1CCN[C]1Br + [H] (hydrogen atom) | 399.9